Deprotonation enthalpies of CS(=O)(=O)c1cccc(C=CCC(=O)O)c1, calculated (gas phase, 298.15 K, ±3 kJ/mol):

ion formed: atom | deprotonation enthalpy (kJ/mol)
CS(=O)(=O)c1cccc(C=CCC(=O)[O-])c1: O | 1379.4
CS(=O)(=O)c1cccc(C=C[CH-]C(=O)O)c1: C | 1403.8
[CH2-]S(=O)(=O)c1cccc(C=CCC(=O)O)c1: C | 1513.9